A distorted molecule: calculated positions (Å) and forces (eV/Å, ±0.009); atoms in the order of the SMILES, hydrogens last

## CN(C)[C@H](CO)C[N+](=O)[O-]

Energy above the relaxed shape: 9.68 eV

Positions:
C1 0.07 -2.13 -0.12
N2 0.53 -0.62 -0.45
C3 0.58 -0.63 -2.00
C4 -0.27 0.22 -0.05
C5 0.35 1.62 -0.25
O6 1.48 1.79 0.11
C7 -0.44 -0.01 1.53
N8 -1.27 0.98 2.17
O9 -0.76 1.87 3.04
O10 -2.38 1.24 1.49
H11 0.42 -2.29 0.86
H12 0.81 -2.71 -0.46
H13 -0.68 -2.27 -0.43
H14 1.09 0.44 -2.21
H15 1.40 -1.31 -2.30
H16 -0.31 -0.55 -2.39
H17 -1.16 0.30 -0.39
H18 0.17 1.94 -1.30
H19 -0.28 2.30 0.35
H20 1.85 1.15 -0.36
H21 0.32 0.20 2.00
H22 -0.95 -0.78 1.69

Forces:
C1 19.39 7.80 8.01
N2 6.97 -12.56 -6.43
C3 8.03 3.31 3.93
C4 -1.99 8.91 8.03
C5 -13.51 1.44 -2.32
O6 9.43 3.89 5.51
C7 -4.09 4.65 -5.23
N8 -2.97 6.92 -1.12
O9 -1.89 -4.08 -2.97
O10 3.01 -1.06 3.01
H11 -1.50 0.14 1.73
H12 2.52 -2.18 -2.86
H13 -19.48 -3.96 -7.03
H14 -1.14 -2.25 -0.10
H15 -1.39 -0.05 -0.15
H16 -4.90 -0.52 -2.48
H17 -6.13 0.09 -2.48
H18 -0.40 -0.17 -0.03
H19 -0.57 0.04 -0.37
H20 4.70 -4.18 -2.33
H21 8.79 0.38 4.45
H22 -2.87 -6.56 1.22